## Conformers, computed (gas phase, atoms numbered as in the SMILES, hydrogens last, ±0.1 kcal/mol)

### O[C@H](c1ncon1)c1cccc2nn[nH]c12

{"conformer": "1", "shape": "H17-O1-C2-C3 172°; O1-C2-C3-N4 -54°; O1-C2-C8-C9 -122°; hydrogen bond N15-H···N4 2.25 Å", "delta_e_kcal_per_mol": 0.00}
{"conformer": "2", "shape": "H17-O1-C2-C3 41°; O1-C2-C3-N4 -37°; O1-C2-C8-C9 -2°; hydrogen bond N15-H···N7 2.26 Å", "delta_e_kcal_per_mol": 0.29}
{"conformer": "3", "shape": "H17-O1-C2-C3 41°; O1-C2-C3-N4 -40°; O1-C2-C8-C9 156°", "delta_e_kcal_per_mol": 0.32}
{"conformer": "4", "shape": "H17-O1-C2-C3 -62°; O1-C2-C3-N4 -51°; O1-C2-C8-C9 -125°", "delta_e_kcal_per_mol": 0.83}
{"conformer": "5", "shape": "H17-O1-C2-C3 30°; O1-C2-C3-N4 162°; O1-C2-C8-C9 3°; hydrogen bond O1-H···N7 2.21 Å; hydrogen bond N15-H···N4 2.19 Å", "delta_e_kcal_per_mol": 0.95}

### C[Si](C)(C)/C(O)=C/C(=O)CC(F)F

{"conformer": "1", "shape": "C1-Si2-C5-O6 -59°; Si2-C5-O6-H23 -180°; C5-C7-C8-O9 -1°; C7-C8-C10-C11 134°; C8-C10-C11-F12 174°; hydrogen bond O6-H···O9 1.68 Å", "delta_e_kcal_per_mol": 0.00}
{"conformer": "2", "shape": "C1-Si2-C5-O6 -62°; Si2-C5-O6-H23 -180°; C5-C7-C8-O9 -1°; C7-C8-C10-C11 127°; C8-C10-C11-F12 -68°; hydrogen bond O6-H···O9 1.68 Å", "delta_e_kcal_per_mol": 0.02}
{"conformer": "3", "shape": "C1-Si2-C5-O6 -62°; Si2-C5-O6-H23 179°; C5-C7-C8-O9 -1°; C7-C8-C10-C11 -63°; C8-C10-C11-F12 -48°; hydrogen bond O6-H···O9 1.68 Å", "delta_e_kcal_per_mol": 1.67}

### C[Si](C)(C)/C(O)=C\C(=O)CC(F)F

{"conformer": "1", "shape": "C1-Si2-C5-O6 -114°; Si2-C5-O6-H23 0°; C5-C7-C8-O9 1°; C7-C8-C10-C11 157°; C8-C10-C11-F12 172°", "delta_e_kcal_per_mol": 0.00}
{"conformer": "2", "shape": "C1-Si2-C5-O6 117°; Si2-C5-O6-H23 179°; C5-C7-C8-O9 0°; C7-C8-C10-C11 157°; C8-C10-C11-F12 171°", "delta_e_kcal_per_mol": 0.92}
{"conformer": "3", "shape": "C1-Si2-C5-O6 2°; Si2-C5-O6-H23 -1°; C5-C7-C8-O9 -3°; C7-C8-C10-C11 -73°; C8-C10-C11-F12 67°", "delta_e_kcal_per_mol": 2.00}

### Cc1ccc(O[C@H]2CN[C@H](C(F)(F)F)C2)cn1

{"conformer": "1", "shape": "C4-C5-O6-C7 2°; C5-O6-C7-C8 78°; N9-C10-C11-F12 -57°", "delta_e_kcal_per_mol": 0.00}
{"conformer": "2", "shape": "C4-C5-O6-C7 177°; C5-O6-C7-C8 74°; N9-C10-C11-F12 -65°", "delta_e_kcal_per_mol": 1.28}
{"conformer": "3", "shape": "C4-C5-O6-C7 -179°; C5-O6-C7-C8 172°; N9-C10-C11-F12 55°", "delta_e_kcal_per_mol": 1.60}
{"conformer": "4", "shape": "C4-C5-O6-C7 -3°; C5-O6-C7-C8 74°; N9-C10-C11-F12 -65°", "delta_e_kcal_per_mol": 1.62}
{"conformer": "5", "shape": "C4-C5-O6-C7 -175°; C5-O6-C7-C8 168°; N9-C10-C11-F12 -56°", "delta_e_kcal_per_mol": 2.45}

### Cc1ccc(O[C@H]2CN[C@@H](C(F)(F)F)C2)cn1

{"conformer": "1", "shape": "C4-C5-O6-C7 -180°; C5-O6-C7-C8 172°; N9-C10-C11-F12 64°", "delta_e_kcal_per_mol": 0.00}
{"conformer": "2", "shape": "C4-C5-O6-C7 -179°; C5-O6-C7-C8 77°; N9-C10-C11-F12 -59°", "delta_e_kcal_per_mol": 0.27}
{"conformer": "3", "shape": "C4-C5-O6-C7 -177°; C5-O6-C7-C8 69°; N9-C10-C11-F12 -58°", "delta_e_kcal_per_mol": 0.46}
{"conformer": "4", "shape": "C4-C5-O6-C7 -177°; C5-O6-C7-C8 73°; N9-C10-C11-F12 -56°", "delta_e_kcal_per_mol": 0.47}
{"conformer": "5", "shape": "C4-C5-O6-C7 179°; C5-O6-C7-C8 76°; N9-C10-C11-F12 -179°", "delta_e_kcal_per_mol": 0.52}

### CC(C)ONc1cnccc1S(=O)(=O)C#Cc1csnn1

{"conformer": "1", "shape": "C1-C2-O4-N5 67°; C2-O4-N5-C6 -122°; O4-N5-C6-C7 12°; C10-C11-S12-O13 -136°; hydrogen bond N5-H···O13 2.17 Å", "delta_e_kcal_per_mol": 0.00}
{"conformer": "2", "shape": "C1-C2-O4-N5 171°; C2-O4-N5-C6 124°; O4-N5-C6-C7 -12°; C10-C11-S12-O13 2°; hydrogen bond N5-H···O14 2.17 Å", "delta_e_kcal_per_mol": 0.01}
{"conformer": "3", "shape": "C1-C2-O4-N5 64°; C2-O4-N5-C6 -124°; O4-N5-C6-C7 15°; C10-C11-S12-O13 -137°; hydrogen bond N5-H···O13 2.14 Å", "delta_e_kcal_per_mol": 0.28}
{"conformer": "4", "shape": "C1-C2-O4-N5 -63°; C2-O4-N5-C6 -123°; O4-N5-C6-C7 13°; C10-C11-S12-O13 -136°; hydrogen bond N5-H···O13 2.16 Å", "delta_e_kcal_per_mol": 0.30}
{"conformer": "5", "shape": "C1-C2-O4-N5 172°; C2-O4-N5-C6 126°; O4-N5-C6-C7 -16°; C10-C11-S12-O13 6°; hydrogen bond N5-H···O14 2.12 Å", "delta_e_kcal_per_mol": 0.91}